Computed forces (±0.009 eV/Å), one bond to hydrogen stretched or pressed. Atoms in the order of the SMILES, hydrogens last

molecule,bond,relaxed length (Å),length (Å),"force on H, away from its neighbour (eV/Å)",energy above the relaxed shape (eV)
NC(=O)CC[C@H](Br)CC(=O)O,C5–H16,1.092,1.004,3.707,0.150
C#CC[C@H](O)CC(=O)Cc1ccc(C)cc1,O5–H21,0.965,0.849,8.774,0.441